# Computed reaction energies (isolated molecules, 298.15 K, from a machine-learned potential, ±3 kJ/mol)

reaction                                                                                  ΔH (kJ/mol)
CN(C)CC(N)CC(N)=O + O (water) = CN(C)CC(N)CC(=O)O + N (ammonia)                           -2
CN(C)CC(N)CC=O + C (methane) = C=O (formaldehyde) + CCC(N)CN(C)C                          50
CN(C)CC(N)CCN + ClCl (chlorine) = CN(CCl)CC(N)CCN + Cl (hydrogen chloride)                -137
CN(C)CC(N)CCO = C=CC(N)CN(C)C + O (water)                                                 51
CN(C)CC(N)CCc1ccccc1 + ClCl (chlorine) = CN(C)CC(N)CCc1ccccc1Cl + Cl (hydrogen chloride)  -129
CN(C)CC(N)CS + ClCl (chlorine) = CN(CCl)CC(N)CS + Cl (hydrogen chloride)                  -139